# Conformers of CC(=O)CCOCC(C)C, calculated (gas phase, atoms numbered as in the SMILES, hydrogens last, ±0.4 kJ/mol)

| conformer | shape | ΔE (kJ/mol) |
| --- | --- | --- |
| 1 | C1-C2-C4-C5 -109°; C2-C4-C5-O6 62°; C4-C5-O6-C7 -175°; C5-O6-C7-C8 180°; O6-C7-C8-C9 176° | 0.0 |
| 2 | C1-C2-C4-C5 107°; C2-C4-C5-O6 -61°; C4-C5-O6-C7 177°; C5-O6-C7-C8 -178°; O6-C7-C8-C9 62° | 1.3 |
| 3 | C1-C2-C4-C5 -111°; C2-C4-C5-O6 63°; C4-C5-O6-C7 -174°; C5-O6-C7-C8 -180°; O6-C7-C8-C9 -62° | 1.4 |
| 4 | C1-C2-C4-C5 179°; C2-C4-C5-O6 180°; C4-C5-O6-C7 179°; C5-O6-C7-C8 179°; O6-C7-C8-C9 176° | 1.8 |
| 5 | C1-C2-C4-C5 -180°; C2-C4-C5-O6 180°; C4-C5-O6-C7 180°; C5-O6-C7-C8 -180°; O6-C7-C8-C9 63° | 3.1 |